**Calculated geometry (isolated molecules, Å, at the energy minimum)**

38
C12H20ClFN2OS
N 1.278 0.623 -1.428
H 2.971 1.609 -0.659
H 0.563 -0.210 1.632
H -1.681 -3.748 1.057
C -1.980 -2.396 -0.551
C -1.480 0.367 -2.042
H -3.083 0.078 -0.076
H -2.437 -0.109 -2.237
O -3.058 -2.059 -0.992
H -0.086 -1.842 -1.250
C 2.397 -0.092 0.518
H -2.568 -4.438 -0.320
H 3.317 0.064 -1.453
F 2.160 -1.446 0.247
C 0.116 2.712 1.107
C -1.745 -3.791 -0.031
H -0.771 0.024 -2.792
H 0.643 2.750 -0.879
H 0.327 3.779 1.139
H 1.154 1.765 2.798
H -0.799 -4.189 -0.396
H 3.231 -0.417 2.686
C 2.606 0.594 -0.824
C 1.081 0.510 1.006
S 3.838 0.038 1.583
Cl -2.034 -0.047 1.999
H -2.194 1.574 0.292
C -0.770 -1.484 -0.473
H -0.267 -1.712 0.466
H 1.110 -0.269 -1.872
C 1.226 1.860 1.716
H -1.580 1.446 -2.144
C -2.148 0.491 0.283
C 0.307 0.831 -0.341
H -0.822 2.543 1.638
N -0.012 2.267 -0.279
C -1.005 0.023 -0.620
H 2.197 2.301 1.489
SMILES: CC(=O)C[C@@](C)(CCl)[C@@]12NCC[C@@H]1[C@](F)(S)CN2

41
C18H18N4O
H -0.697 -2.642 -1.109
H -2.803 -1.293 1.566
C 0.985 0.308 -0.911
C -1.017 0.351 0.432
N 2.430 2.064 -1.943
C 1.395 4.092 -1.118
H -1.454 -7.017 1.925
H 2.387 3.732 -3.677
H 3.099 0.253 -1.423
C 0.127 0.984 -0.039
H -3.447 -1.235 -0.075
C -2.038 -5.109 1.167
C -1.345 -5.946 2.026
H 1.067 2.920 -4.147
H 1.604 5.438 1.733
C -1.078 -3.184 2.266
C -0.470 -1.627 -0.817
H -1.666 0.875 1.124
C -1.907 -3.725 1.288
H 1.219 7.213 -0.337
C -1.332 -0.947 0.039
O -2.636 -2.990 0.397
C -0.390 -4.040 3.124
C 1.499 5.242 0.681
C 1.307 6.143 -0.329
N 1.244 5.390 -1.475
C -0.516 -5.417 3.013
C -2.610 -1.583 0.529
N 1.552 3.960 0.180
C 1.325 2.992 -2.138
H 0.351 2.500 -2.057
H 0.024 -6.071 3.682
C 2.231 0.910 -1.438
H 0.256 -3.615 3.880
H 0.386 1.979 0.299
C 0.688 -1.009 -1.270
H 1.367 -1.550 -1.916
H 1.088 5.686 -2.422
N 1.405 3.587 -3.465
H -2.689 -5.502 0.399
H -0.942 -2.117 2.357
SMILES: N[C@@H](/N=C\c1ccc(COc2ccccc2)cc1)c1ncc[nH]1